# Calculated bond dissociation enthalpy by substituent (gas phase, 298.15 K, machine-learned potential, ±0.5 kcal/mol)

substituent      molecule                                       product                                 bond dissociation enthalpy (kcal/mol)
carbamoyl        CS(=O)(=O)c1cc(C(N)=O)ccn1                     CS(=O)(=O)c1[c]c(C(N)=O)ccn1 + [H]      113.9
dimethylamino    CN(C)c1ccnc(S(C)(=O)=O)c1                      CN(C)c1[c]c(S(C)(=O)=O)ncc1 + [H]       114.4
tert-butyl       CC(C)(C)c1ccnc(S(C)(=O)=O)c1                   CC(C)(C)c1[c]c(S(C)(=O)=O)ncc1 + [H]    114.5
isopropyl        CC(C)c1ccnc(S(C)(=O)=O)c1                      CC(C)c1[c]c(S(C)(=O)=O)ncc1 + [H]       114.8
acetyl           CC(=O)c1ccnc(S(C)(=O)=O)c1                     CC(=O)c1[c]c(S(C)(=O)=O)ncc1 + [H]      115.0
benzyl           CS(=O)(=O)c1cc(Cc2ccccc2)ccn1                  CS(=O)(=O)c1[c]c(Cc2ccccc2)ccn1 + [H]   115.4
hydroxymethyl    CS(=O)(=O)c1cc(CO)ccn1                         CS(=O)(=O)c1[c]c(CO)ccn1 + [H]          115.6
aminomethyl      CS(=O)(=O)c1cc(CN)ccn1                         CS(=O)(=O)c1[c]c(CN)ccn1 + [H]          115.6
methyl           Cc1ccnc(S(C)(=O)=O)c1                          Cc1[c]c(S(C)(=O)=O)ncc1 + [H]           115.6
methoxy          COc1ccnc(S(C)(=O)=O)c1                         COc1[c]c(S(C)(=O)=O)ncc1 + [H]          115.7
H                2-methylsulfonylpyridine (CS(=O)(=O)c1ccccn1)  CS(=O)(=O)c1[c]cccn1 + [H]              115.9
mercapto         CS(=O)(=O)c1cc(S)ccn1                          CS(=O)(=O)c1[c]c(S)ccn1 + [H]           115.9
acetamido        CC(=O)Nc1ccnc(S(C)(=O)=O)c1                    CC(=O)Nc1[c]c(S(C)(=O)=O)ncc1 + [H]     116.0
amino            CS(=O)(=O)c1cc(N)ccn1                          CS(=O)(=O)c1[c]c(N)ccn1 + [H]           116.3
methylsulfonyl   CS(=O)(=O)c1ccnc(S(C)(=O)=O)c1                 CS(=O)(=O)c1[c]c(S(C)(=O)=O)ncc1 + [H]  116.9
methoxycarbonyl  COC(=O)c1ccnc(S(C)(=O)=O)c1                    COC(=O)c1[c]c(S(C)(=O)=O)ncc1 + [H]     117.0
ethynyl          C#Cc1ccnc(S(C)(=O)=O)c1                        C#Cc1[c]c(S(C)(=O)=O)ncc1 + [H]         117.1
bromo            CS(=O)(=O)c1cc(Br)ccn1                         CS(=O)(=O)c1[c]c(Br)ccn1 + [H]          117.2
chloro           CS(=O)(=O)c1cc(Cl)ccn1                         CS(=O)(=O)c1[c]c(Cl)ccn1 + [H]          117.6
fluoro           CS(=O)(=O)c1cc(F)ccn1                          CS(=O)(=O)c1[c]c(F)ccn1 + [H]           118.5

substituent    molecule                    product                             bond dissociation enthalpy (kcal/mol)
carbamoyl      NC(=O)c1cccc(CCBr)c1        NC(=O)c1[c]ccc(CCBr)c1 + [H]        111.3
isopropyl      CC(C)c1cccc(CCBr)c1         CC(C)c1[c]ccc(CCBr)c1 + [H]         112.3
aminomethyl    NCc1cccc(CCBr)c1            NCc1[c]ccc(CCBr)c1 + [H]            112.8
ethyl          CCc1cccc(CCBr)c1            CCc1[c]ccc(CCBr)c1 + [H]            112.9
methoxy        COc1cccc(CCBr)c1            COc1[c]ccc(CCBr)c1 + [H]            112.9
cyclopropyl    BrCCc1cccc(C2CC2)c1         BrCCc1cc[c]c(C2CC2)c1 + [H]         112.9
phenyl         BrCCc1cccc(-c2ccccc2)c1     BrCCc1cc[c]c(-c2ccccc2)c1 + [H]     112.9
benzyl         BrCCc1cccc(Cc2ccccc2)c1     BrCCc1cc[c]c(Cc2ccccc2)c1 + [H]     112.9
hydroxymethyl  OCc1cccc(CCBr)c1            OCc1[c]ccc(CCBr)c1 + [H]            112.9
H              BrCCc1ccccc1                BrCCc1cc[c]cc1 + [H]                113.0
mercapto       Sc1cccc(CCBr)c1             Sc1[c]ccc(CCBr)c1 + [H]             113.2
amino          Nc1cccc(CCBr)c1             Nc1[c]ccc(CCBr)c1 + [H]             113.5
hydroxy        Oc1cccc(CCBr)c1             Oc1[c]ccc(CCBr)c1 + [H]             113.6
acetoxy        CC(=O)Oc1cccc(CCBr)c1       CC(=O)Oc1[c]ccc(CCBr)c1 + [H]       114.3
ethynyl        C#Cc1cccc(CCBr)c1           C#Cc1[c]ccc(CCBr)c1 + [H]           114.3
bromo          BrCCc1cccc(Br)c1            BrCCc1cc[c]c(Br)c1 + [H]            114.4
chloro         Clc1cccc(CCBr)c1            Clc1[c]ccc(CCBr)c1 + [H]            114.8
cyano          N#Cc1cccc(CCBr)c1           N#Cc1[c]ccc(CCBr)c1 + [H]           114.9
fluoro         Fc1cccc(CCBr)c1             Fc1[c]ccc(CCBr)c1 + [H]             115.6
nitro          O=[N+]([O-])c1cccc(CCBr)c1  O=[N+]([O-])c1[c]ccc(CCBr)c1 + [H]  115.8